Calculated positions (Å) and forces (kcal/mol/Å, ±0.2), distorted molecules. Atoms in the order of the SMILES, hydrogens last

# CC(=O)NCSSCCF

Energy above the relaxed shape: 67.3 kcal/mol

C1: at (0.317, -1.609, -1.983); force (-123.6, -23.8, -98.6)
C2: at (-1.003, -1.181, -1.238); force (373.3, -82.0, 201.1)
O3: at (-1.851, -0.931, -1.834); force (-349.7, 99.4, -199.0)
N4: at (-0.838, -1.095, 0.191); force (-78.8, 10.8, -112.2)
C5: at (-1.888, -0.489, 0.894); force (41.1, -33.9, 73.1)
S6: at (-1.751, 1.299, 1.187); force (-19.3, 1.0, -11.1)
S7: at (-0.188, 1.329, 2.413); force (13.5, 1.1, 29.2)
C8: at (1.145, 2.017, 1.443); force (-32.3, -19.0, -77.4)
C9: at (1.456, 1.232, 0.125); force (-0.7, -30.2, 68.2)
F10: at (1.948, -0.091, 0.686); force (-16.4, 49.2, -45.0)
H11: at (0.634, -0.879, -2.782); force (-15.8, -16.2, 21.3)
H12: at (-0.064, -2.626, -2.516); force (30.5, 53.1, 23.8)
H13: at (1.041, -1.782, -1.366); force (103.9, -28.6, 79.3)
H14: at (0.016, -1.364, 0.499); force (62.1, -10.7, 40.9)
H15: at (-1.878, -1.078, 1.851); force (-5.8, 29.8, -3.1)
H16: at (-2.832, -0.721, 0.520); force (-34.1, 0.7, -30.4)
H17: at (2.017, 2.135, 2.001); force (30.2, -6.0, 26.3)
H18: at (0.889, 2.991, 1.083); force (-10.5, 20.6, 1.2)
H19: at (2.233, 1.776, -0.356); force (26.4, -5.9, -9.7)
H20: at (0.635, 1.105, -0.607); force (5.9, -9.7, 22.0)

# C=C[C@H](O/C=C\c1ccc(N)cc1)C(=C)C

Energy above the relaxed shape: 15.0 kcal/mol

C1: at (1.170, -0.024, -3.281); force (30.4, 84.4, -12.9)
C2: at (0.586, -1.165, -3.189); force (-16.9, -92.5, -5.9)
C3: at (-0.434, -1.599, -2.177); force (-5.1, 41.7, 7.8)
O4: at (-0.682, -0.420, -1.363); force (-6.6, -8.1, 7.7)
C5: at (-1.727, -0.570, -0.504); force (-31.1, 6.9, 17.6)
C6: at (-1.939, 0.154, 0.634); force (36.4, -8.4, -40.5)
C7: at (-0.995, 1.124, 1.207); force (-74.4, -14.8, 37.9)
C8: at (-1.412, 1.692, 2.440); force (41.2, 12.5, -11.9)
C9: at (-0.581, 2.602, 3.093); force (-19.5, -11.3, -4.8)
C10: at (0.621, 3.009, 2.574); force (38.5, 4.5, -28.9)
N11: at (1.466, 3.996, 3.181); force (-87.3, -10.7, 15.4)
C12: at (0.999, 2.447, 1.344); force (4.2, -0.5, -6.2)
C13: at (0.175, 1.512, 0.670); force (71.4, 23.8, -25.6)
C14: at (0.023, -2.710, -1.295); force (2.7, -4.0, -7.4)
C15: at (-0.539, -3.894, -1.434); force (-43.1, -21.6, -40.6)
C16: at (1.089, -2.442, -0.303); force (7.9, 26.0, -0.1)
H17: at (0.872, 0.846, -2.671); force (4.7, -16.4, -4.8)
H18: at (1.923, 0.204, -4.057); force (-11.5, -9.2, 12.4)
H19: at (0.878, -2.026, -3.832); force (-2.5, 18.8, 7.2)
H20: at (-1.383, -1.839, -2.673); force (4.7, -5.8, 0.0)
H21: at (-2.528, -1.264, -0.810); force (13.1, 4.7, -1.2)
H22: at (-2.875, 0.011, 1.131); force (-6.3, -4.0, 4.4)
H23: at (-2.334, 1.418, 2.889); force (-14.2, -5.6, 4.9)
H24: at (-0.873, 3.013, 4.013); force (-12.9, 10.3, 27.3)
H25: at (2.391, 3.882, 2.974); force (62.1, -9.0, -14.4)
H26: at (1.315, 4.031, 4.181); force (3.5, 2.3, -4.0)
H27: at (1.963, 2.765, 0.915); force (-13.6, -6.7, 1.4)
H28: at (0.527, 1.095, -0.295); force (-7.7, 8.6, 19.9)
H29: at (-1.367, -4.086, -2.210); force (30.9, 9.6, 30.3)
H30: at (-0.225, -4.744, -0.877); force (4.1, -10.8, 9.2)
H31: at (1.407, -3.313, 0.236); force (0.3, -11.4, 2.5)
H32: at (0.718, -1.708, 0.413); force (0.6, 0.4, 3.4)
H33: at (1.966, -1.970, -0.766); force (-3.8, -3.8, -0.2)

# C=C(C)[C@H](C[S@@](C)=O)N=O

Energy above the relaxed shape: 17.6 kcal/mol

C1: at (-0.757, 1.294, 1.831); force (28.2, -43.9, -26.8)
C2: at (-0.203, 1.584, 0.648); force (-16.4, 4.8, 17.0)
C3: at (-0.199, 2.981, 0.134); force (40.7, 2.1, 29.9)
C4: at (0.431, 0.529, -0.199); force (-29.2, 4.1, -65.9)
C5: at (-0.097, -0.890, 0.079); force (67.7, 21.5, -62.6)
S6: at (0.542, -1.973, -1.314); force (-19.6, 34.7, -23.9)
C7: at (-0.234, -3.438, -0.710); force (40.6, -26.3, 44.5)
O8: at (-0.231, -1.547, -2.565); force (21.6, -14.4, 39.4)
N9: at (1.912, 0.589, 0.027); force (8.8, -6.1, 9.4)
O10: at (2.499, 1.372, -0.678); force (-9.6, -3.4, 1.6)
H11: at (-0.750, 0.264, 2.190); force (-3.5, 10.3, 3.1)
H12: at (-1.081, 2.064, 2.437); force (-21.4, 29.3, 28.0)
H13: at (-0.721, 3.047, -0.761); force (-24.2, 4.5, -37.9)
H14: at (-0.542, 3.738, 0.842); force (-4.5, -8.4, 0.7)
H15: at (0.840, 3.225, -0.085); force (2.3, 5.8, -5.3)
H16: at (0.272, 0.785, -1.341); force (4.1, -9.9, 47.3)
H17: at (0.355, -1.255, 0.929); force (21.1, -21.6, 47.9)
H18: at (-1.116, -1.021, 0.090); force (-55.2, 3.0, -1.0)
H19: at (-0.033, -4.221, -1.429); force (0.6, -3.8, -1.9)
H20: at (-1.270, -3.229, -0.680); force (-26.4, -0.5, 7.3)
H21: at (0.235, -3.756, 0.338); force (-25.9, 18.2, -50.6)

# C#CCc1ccc(OC)cc1

Energy above the relaxed shape: 9.6 kcal/mol

C1: at (2.266, 3.626, 0.118); force (-18.1, -5.3, -11.7)
C2: at (1.178, 3.231, -0.239); force (-16.6, -3.7, 1.4)
C3: at (-0.197, 2.690, -0.587); force (50.0, 9.7, -8.7)
C4: at (-0.187, 1.180, -0.430); force (-17.9, 33.9, -54.8)
C5: at (-0.146, 0.599, 0.768); force (1.8, -20.2, 81.6)
C6: at (-0.235, -0.788, 0.958); force (-2.7, -5.3, -54.1)
C7: at (-0.383, -1.594, -0.202); force (0.9, 39.6, 14.4)
O8: at (-0.490, -2.916, -0.194); force (-4.5, -44.7, 17.2)
C9: at (-0.464, -3.593, 1.088); force (43.7, 62.9, -3.3)
C10: at (-0.447, -0.986, -1.478); force (9.7, -8.0, 40.3)
C11: at (-0.339, 0.377, -1.560); force (0.2, -1.5, -22.8)
H12: at (3.233, 4.005, 0.286); force (8.0, 2.3, 4.8)
H13: at (-0.380, 2.989, -1.646); force (-3.9, -6.8, 19.1)
H14: at (-0.898, 3.176, 0.078); force (-7.6, -0.1, -0.7)
H15: at (-0.067, 1.213, 1.686); force (0.7, -6.7, -16.0)
H16: at (-0.188, -1.243, 1.909); force (0.7, -3.2, 19.9)
H17: at (-0.508, -4.607, 0.919); force (-6.9, -48.1, -15.4)
H18: at (-1.270, -3.266, 1.713); force (-10.4, 5.0, 7.2)
H19: at (0.526, -3.383, 1.586); force (-23.0, -2.0, -7.6)
H20: at (-0.498, -1.637, -2.313); force (-4.4, -5.7, -16.5)
H21: at (-0.370, 0.785, -2.566); force (0.2, 7.8, 5.7)

# NC/C=C/C=C\C=C/C(N)=O

Energy above the relaxed shape: 12.8 kcal/mol

N1: at (-3.563, -1.082, 1.215); force (-1.9, -0.2, 0.0)
C2: at (-2.894, -1.106, 2.509); force (-0.5, -0.1, 0.4)
C3: at (-1.478, -0.628, 2.424); force (-2.9, -0.8, -6.5)
C4: at (-0.824, -0.355, 1.286); force (-39.8, -11.2, -72.1)
C5: at (0.547, 0.114, 1.278); force (-2.2, -0.7, -6.0)
C6: at (1.304, 0.400, 0.194); force (0.0, 0.1, -0.1)
C7: at (0.839, 0.264, -1.169); force (0.5, 0.1, -0.2)
C8: at (1.529, 0.540, -2.293); force (0.7, 0.1, -0.7)
C9: at (2.920, 1.051, -2.358); force (-0.4, 0.2, 0.3)
N10: at (3.389, 1.192, -3.633); force (0.7, 0.3, 0.1)
O11: at (3.604, 1.350, -1.394); force (-0.2, -0.3, -0.5)
H12: at (-4.480, -1.501, 1.291); force (0.1, 0.0, 0.3)
H13: at (-3.703, -0.125, 0.917); force (0.2, -0.2, 0.0)
H14: at (-3.408, -0.516, 3.279); force (0.2, 0.0, -0.2)
H15: at (-2.895, -2.138, 2.869); force (0.0, -0.1, -0.1)
H16: at (-0.965, -0.499, 3.373); force (0.6, 0.2, -0.9)
H17: at (-1.448, -0.535, 0.163); force (45.2, 12.7, 85.0)
H18: at (1.003, 0.246, 2.253); force (-0.6, -0.2, 0.8)
H19: at (2.315, 0.752, 0.331); force (-0.2, -0.1, 0.0)
H20: at (-0.168, -0.106, -1.310); force (0.6, 0.3, -0.1)
H21: at (1.035, 0.376, -3.244); force (0.2, 0.1, 0.5)
H22: at (2.889, 0.826, -4.419); force (-0.1, -0.1, -0.1)
H23: at (4.351, 1.452, -3.747); force (-0.3, -0.2, 0.1)

# O=C(O)/C=C/C(=O)OCc1ccncc1

Energy above the relaxed shape: 13.0 kcal/mol

O1: at (-2.731, 4.020, 1.072); force (-0.5, 0.3, 0.5)
C2: at (-2.793, 3.091, 1.834); force (0.3, 0.6, -0.5)
O3: at (-3.328, 3.180, 3.065); force (0.1, -0.2, 0.4)
C4: at (-2.300, 1.721, 1.562); force (0.8, 4.4, -4.9)
C5: at (-1.758, 1.429, 0.379); force (6.5, 61.3, -62.5)
C6: at (-1.263, 0.059, 0.106); force (2.0, 1.7, -6.0)
O7: at (-1.269, -0.852, 0.894); force (-0.7, 0.6, 1.2)
O8: at (-0.806, -0.029, -1.154); force (-0.2, -0.8, 0.4)
C9: at (-0.273, -1.316, -1.529); force (0.5, 0.4, -0.1)
C10: at (1.172, -1.427, -1.137); force (-0.5, -0.3, 0.3)
C11: at (2.167, -0.868, -1.932); force (0.5, 0.1, 0.2)
C12: at (3.491, -0.974, -1.528); force (0.6, -0.1, -0.1)
N13: at (3.876, -1.594, -0.408); force (-0.3, 0.4, -0.7)
C14: at (2.914, -2.128, 0.346); force (-0.2, -0.2, 0.6)
C15: at (1.560, -2.072, 0.032); force (0.3, 0.3, -0.4)
H16: at (-3.617, 4.095, 3.172); force (-0.2, 0.1, 0.0)
H17: at (-2.388, 0.973, 2.337); force (0.2, -0.7, -0.2)
H18: at (-1.655, 2.326, -0.552); force (-8.3, -67.4, 71.4)
H19: at (-0.386, -1.350, -2.609); force (0.0, 0.0, 0.2)
H20: at (-0.867, -2.097, -1.063); force (-0.3, -0.3, 0.0)
H21: at (1.920, -0.357, -2.853); force (-0.1, 0.1, -0.2)
H22: at (4.283, -0.548, -2.131); force (-0.3, -0.1, 0.2)
H23: at (3.241, -2.625, 1.250); force (0.0, -0.1, 0.0)
H24: at (0.823, -2.508, 0.690); force (-0.1, -0.1, 0.0)

# O=[N+]([O-])c1ccc(/C=C\C=N\S)cc1

Energy above the relaxed shape: 63.5 kcal/mol

O1: at (0.565, -3.306, -3.071); force (-1.1, -64.9, -15.0)
N2: at (0.807, -2.160, -3.261); force (71.0, 34.9, -116.1)
O3: at (1.450, -1.597, -4.297); force (-41.4, -61.9, 60.1)
C4: at (0.399, -1.308, -2.346); force (-15.7, 225.2, 128.0)
C5: at (0.829, 0.160, -2.431); force (-86.1, -57.9, 36.6)
C6: at (0.274, 1.201, -1.620); force (37.0, -33.3, -2.1)
C7: at (-0.315, 0.868, -0.414); force (-16.8, -69.6, -3.0)
C8: at (-0.734, 1.850, 0.581); force (-1.9, -15.4, 21.8)
C9: at (-0.688, 1.797, 1.947); force (-23.4, -2.3, 0.7)
C10: at (-0.199, 0.631, 2.724); force (-14.6, 64.7, -60.1)
N11: at (-0.267, 0.599, 3.970); force (-33.1, 56.3, 16.2)
S12: at (0.385, -0.608, 4.737); force (44.0, -76.8, 9.1)
C13: at (-0.658, -0.542, -0.283); force (7.4, 49.6, 16.8)
C14: at (-0.364, -1.535, -1.141); force (60.9, 26.8, -93.1)
H15: at (1.310, 0.397, -3.285); force (40.5, 20.4, -55.9)
H16: at (0.506, 2.241, -1.784); force (5.0, 1.0, -9.9)
H17: at (-1.272, 2.615, 0.084); force (-4.1, 30.3, 1.1)
H18: at (-1.190, 2.603, 2.527); force (13.8, -14.3, -11.7)
H19: at (0.230, -0.071, 2.085); force (23.8, -41.0, -13.0)
H20: at (0.018, -0.346, 5.945); force (-11.8, 12.5, 28.7)
H21: at (-1.213, -0.818, 0.558); force (-17.2, -6.3, 28.7)
H22: at (-0.521, -2.524, -1.110); force (-36.1, -77.9, 32.0)

# FCCCc1ccncc1

Energy above the relaxed shape: 13.2 kcal/mol

F1: at (1.257, 2.041, -1.741); force (0.3, 10.4, 3.4)
C2: at (0.068, 2.125, -1.035); force (-25.2, 15.4, -12.2)
C3: at (-0.846, 1.047, -1.529); force (-21.4, -19.0, 24.0)
C4: at (-0.203, -0.384, -1.380); force (-68.9, 5.0, 7.4)
C5: at (-0.019, -0.764, 0.082); force (97.0, 38.4, -66.6)
C6: at (-0.993, -1.256, 0.832); force (-21.0, -27.9, 49.5)
C7: at (-0.652, -1.589, 2.168); force (-24.3, 16.7, -25.8)
N8: at (0.510, -1.398, 2.715); force (23.3, -11.3, 16.5)
C9: at (1.501, -0.958, 1.940); force (-2.6, 22.9, -27.6)
C10: at (1.312, -0.578, 0.614); force (-27.7, -11.5, 16.0)
H11: at (0.243, 1.956, -0.005); force (15.2, -1.2, 25.6)
H12: at (-0.419, 3.137, -1.117); force (18.6, -19.1, -7.4)
H13: at (-1.046, 1.214, -2.573); force (-7.6, 1.3, -10.0)
H14: at (-1.821, 1.115, -0.928); force (28.9, -3.3, -21.1)
H15: at (0.680, -0.354, -1.982); force (15.5, -10.7, -1.1)
H16: at (-0.973, -1.108, -1.804); force (26.5, 18.1, 4.5)
H17: at (-1.978, -1.426, 0.434); force (-4.7, -1.5, 1.6)
H18: at (-1.402, -1.914, 2.829); force (-22.2, -13.2, 15.1)
H19: at (2.451, -0.791, 2.396); force (11.3, -2.7, 8.7)
H20: at (2.134, -0.124, 0.054); force (-11.2, -7.1, -0.6)